## Calculated electron affinities of radicals (isolated molecules, 298.15 K, ±0.5 kcal/mol)

| radical | anion | electron affinity (kcal/mol) |
| --- | --- | --- |
| [CH2]S(=O)(=O)c1cc(C(=C)C)n[nH]1 | C=C(C)c1cc(S([CH2-])(=O)=O)[nH]n1 | 63.0 |
| [O]c1ccncc1 | [O-]c1ccncc1 | 68.5 |
| C=C(C)C1=N[N]C(S(C)(=O)=O)=C1 | C=C(C)c1cc(S(C)(=O)=O)[n-]n1 | 84.0 |
| N#CC=Cc1c(F)nc(CCCC2CCC2F)c2c1N=C[N]2 | N#CC=Cc1c(F)nc(CCCC2CCC2F)c2[n-]cnc12 | 96.3 |